Computed isomers (gas phase, 298.15 K)

**C12H16N2O3 (±1.1 kJ/mol)**

| isomer | relative enthalpy (kJ/mol) |
| --- | --- |
| O=C(OCCc1conn1)[C@@H]1CCC[C@@H]2C[C@@H]21 | 0 |
| O=C(OCCc1conn1)[C@@H]1CCC[C@H]2C[C@H]21 | 2 |
| O=C(OCCc1conn1)[C@@H]1CCC[C@H]2C[C@@H]21 | 114 |

**C9H12BN5O6 (±1.3 kJ/mol)**

| isomer | relative enthalpy (kJ/mol) |
| --- | --- |
| OCCO/N=C/n1c(B(O)O)cnc1COc1cnon1 | 0 |
| OCCO/N=C\n1c(B(O)O)cnc1COc1cnon1 | 0 |

**C9H16O2 (±0.9 kJ/mol)**

| isomer | relative enthalpy (kJ/mol) |
| --- | --- |
| C1CO[C@@H]2CCCOC[C@H]2C1 | 0 |
| C1CO[C@@H]2CCCOC[C@@H]2C1 | 15 |

**C15H24F2N2O2S (±4 kJ/mol)**

| isomer | relative enthalpy (kJ/mol) |
| --- | --- |
| O=C(N[C@@H]1CC[C@@H](O)S1)[C@]12CCC[C@@H](C(F)F)[C@@H]1CCNC2 | 0 |
| CCO[C@@H]1CC[C@@H](C(C)(C)CO)c2scnc2CN1C(F)F | 142 |

**C15H21N5O2S (±1.4 kJ/mol)**

| isomer | relative enthalpy (kJ/mol) |
| --- | --- |
| CC(=O)[C@@H]1C[C@@H]2CCSC[C@H]2CN[C@H]1NC(=O)c1nccnn1 | 0 |
| CC(=O)[C@@H]1C[C@@H]2CCSC[C@H]2CN[C@@H]1NC(=O)c1nccnn1 | 7 |
| CC(=O)[C@@H]1C[C@@H]2CCSC[C@@H]2CN[C@@H]1NC(=O)c1nccnn1 | 10 |
| CC(=O)[C@@H]1C[C@@H]2CCSC[C@@H]2CN[C@H]1NC(=O)c1nccnn1 | 15 |

**C11H18OS (±1 kJ/mol)**

| isomer | relative enthalpy (kJ/mol) |
| --- | --- |
| C=C[C@@H](CC(C)=O)S/C=C/C(C)C | 0 |
| C=C[C@@H](CC(C)=O)S/C=C\C(C)C | 0 |